Computed vibrations of NC(=O)[C@@H]1CC[C@H]1c1ccc(Cl)cc1, C11H12ClNO (isolated molecules, harmonic)

Harmonic vibrations (cm^-1): 22, 30, 45, 91, 129, 166, 217, 263, 270, 288, 335, 368, 416, 420, 473, 518, 553, 568, 616, 644, 684, 726, 741, 796, 801, 843, 846, 913, 937, 961, 971, 984, 1003, 1034, 1036, 1086, 1094, 1121, 1127, 1138, 1197, 1210, 1224, 1238, 1251, 1262, 1269, 1299, 1306, 1324, 1382, 1421, 1444, 1493, 1513, 1532, 1618, 1631, 1645, 1767, 3052, 3065, 3069, 3085, 3127, 3148, 3176, 3178, 3211, 3212, 3591, 3727
Zero-point energy: 5.700 eV
Entropy at 298.15 K (vibrations below 60 cm^-1 counted as 60): 477.1 J/(mol K)
Rotational constants (GHz): 1.414, 0.283, 0.259